# Bonds broken and formed, calculated (isolated molecules, 298.15 K, bond dissociation enthalpies in kcal/mol, ±0.5 kcal/mol)

COCC(N)=O + N (ammonia) → CN (methylamine) + NC(=O)CO: ΔH 0.9 kcal/mol
  broken: C-O in COCC(N)=O 83.6, N-H in N (ammonia) 107.2
  formed: C-N in CN (methylamine) 84.2, O-H in NC(=O)CO 105.7

CCC1COOO1 + CCl (chloromethane) → C (methane) + ClCCC1COOO1: ΔH -3.6 kcal/mol
  broken: H-C in CCC1COOO1 101.8, C-Cl in CCl (chloromethane) 83.6
  formed: H-C in C (methane) 104.7, C-Cl in ClCCC1COOO1 84.3

CCC=CC(=O)CN + ClCl (chlorine) → NCC(=O)Cl + CCC=CCl: ΔH -25.5 kcal/mol
  broken: C-C in CCC=CC(=O)CN 97.0, Cl-Cl in ClCl (chlorine) 57.8
  formed: C-Cl in NCC(=O)Cl 84.4, C-Cl in CCC=CCl 95.9